A distorted molecule: calculated positions (Å) and forces (eV/Å, ±0.009); atoms in the order of the SMILES, hydrogens last

C=C[C@H](C=O)C[C@@H](C=C)N(C)C

Energy above the relaxed shape: 0.335 eV

29
positions, forces
C -3.551 -2.072 0.169 -2.233 -1.655 -0.098
C -2.544 -1.800 -0.614 2.070 2.183 0.933
C -1.577 -0.639 -0.277 -1.377 0.549 -0.273
C -1.609 0.342 -1.472 0.368 -0.700 0.789
O -1.154 0.006 -2.534 0.047 0.060 -0.676
C -0.169 -1.113 0.004 -0.394 0.151 0.796
C 0.673 0.007 0.617 -0.138 -0.208 -0.991
C 2.045 -0.461 0.915 2.063 -1.117 0.206
C 2.628 -0.413 2.138 0.000 0.277 -1.450
N 0.602 1.203 -0.241 0.216 -0.094 0.094
C 1.450 1.148 -1.432 -0.183 -1.646 0.622
C 0.935 2.389 0.508 -0.422 0.392 0.880
H -4.216 -2.916 -0.117 0.462 0.648 0.434
H -3.847 -1.504 1.034 0.199 0.171 0.126
H -2.278 -2.369 -1.460 0.078 -0.641 -0.924
H -1.969 -0.078 0.596 0.096 -0.419 -0.280
H -2.087 1.323 -1.336 -0.097 -0.029 0.073
H -0.202 -1.951 0.706 0.036 0.035 -0.056
H 0.233 -1.472 -0.913 0.629 -0.333 -0.779
H 0.209 0.292 1.541 -0.330 0.167 0.620
H 2.644 -0.958 0.087 -0.909 0.743 0.942
H 2.104 0.080 2.938 -0.008 -0.056 0.384
H 3.668 -0.729 2.279 -0.608 0.022 0.073
H 1.237 0.219 -1.976 0.079 0.268 0.066
H 1.185 1.950 -2.063 -0.162 0.986 -0.722
H 2.515 1.166 -1.195 0.113 0.166 0.028
H 1.960 2.403 0.892 0.237 -0.073 -0.146
H 0.290 2.495 1.411 0.190 -0.063 -0.757
H 0.797 3.245 -0.145 -0.025 0.215 0.088